Bonds broken and formed (calculated, isolated molecules, 298.15 K, bond dissociation enthalpies in kJ/mol, from a machine-learned potential, ±2 kJ/mol)

O=c1ccn(-c2ccco2)cc1 + ClCl (chlorine) -> Clc1ccco1 (2-chlorofuran) + O=c1ccn(Cl)cc1; broken C-N in O=c1ccn(-c2ccco2)cc1 400.8, Cl-Cl in ClCl (chlorine) 242.0; formed C-Cl in Clc1ccco1 (2-chlorofuran) 423.1, N-Cl in O=c1ccn(Cl)cc1 179.1; ΔH 642.8 - 602.2 = 40.6 kJ/mol

CC(=O)C1CC(=O)N(Cl)C1 + O (water) -> CC(=O)O (acetic acid) + O=C1CCCN1Cl; broken C-C in CC(=O)C1CC(=O)N(Cl)C1 339.0, O-H in O (water) 496.4; formed C-O in CC(=O)O (acetic acid) 457.5, C-H in O=C1CCCN1Cl 414.0; ΔH 835.4 - 871.5 = -36.1 kJ/mol